**Conformers, computed (gas phase, atoms numbered as in the SMILES, hydrogens last, from a machine-learned potential, ±0.004 eV)**

C=CC/C(Cc1ccc([N+](=O)[O-])cc1)=N/C:

{"conformer": "1", "shape": "C1-C2-C3-C4 117°; C2-C3-C4-C5 -64°; C3-C4-C5-C6 -65°; C4-C5-C6-C7 126°; C8-C9-N10-O11 179°", "delta_e_ev": 0.000}
{"conformer": "2", "shape": "C1-C2-C3-C4 116°; C2-C3-C4-C5 -70°; C3-C4-C5-C6 -72°; C4-C5-C6-C7 -44°; C8-C9-N10-O11 0°", "delta_e_ev": 0.000}
{"conformer": "3", "shape": "C1-C2-C3-C4 116°; C2-C3-C4-C5 -58°; C3-C4-C5-C6 93°; C4-C5-C6-C7 25°; C8-C9-N10-O11 0°", "delta_e_ev": 0.011}
{"conformer": "4", "shape": "C1-C2-C3-C4 -114°; C2-C3-C4-C5 69°; C3-C4-C5-C6 111°; C4-C5-C6-C7 161°; C8-C9-N10-O11 179°", "delta_e_ev": 0.019}

C1CCC(CN[C@H]2C[C@H]3CCCO[C@@H]3C2)C1:

{"conformer": "1", "shape": "C3-C4-C5-N6 178°; C4-C5-N6-C7 175°; C5-N6-C7-C8 70°; C8 on C9 equatorial; C15 on C14 equatorial", "delta_e_ev": 0.000}
{"conformer": "2", "shape": "C3-C4-C5-N6 -63°; C4-C5-N6-C7 -179°; C5-N6-C7-C8 163°; C8 on C9 equatorial; C15 on C14 equatorial", "delta_e_ev": 0.010}
{"conformer": "3", "shape": "C3-C4-C5-N6 -62°; C4-C5-N6-C7 180°; C5-N6-C7-C8 60°; C8 on C9 equatorial; C15 on C14 equatorial", "delta_e_ev": 0.057}
{"conformer": "4", "shape": "C3-C4-C5-N6 -174°; C4-C5-N6-C7 -70°; C5-N6-C7-C8 177°; C8 on C9 equatorial; C15 on C14 equatorial", "delta_e_ev": 0.067}

C1CCC(CN[C@H]2C[C@@H]3CCCO[C@H]3C2)C1:

{"conformer": "1", "shape": "C3-C4-C5-N6 -180°; C4-C5-N6-C7 177°; C5-N6-C7-C8 81°; C8 on C9 equatorial; C15 on C14 equatorial", "delta_e_ev": 0.000}
{"conformer": "2", "shape": "C3-C4-C5-N6 176°; C4-C5-N6-C7 -176°; C5-N6-C7-C8 175°; C8 on C9 equatorial; C15 on C14 equatorial", "delta_e_ev": 0.004}
{"conformer": "3", "shape": "C3-C4-C5-N6 179°; C4-C5-N6-C7 179°; C5-N6-C7-C8 81°; C8 on C9 equatorial; C15 on C14 equatorial", "delta_e_ev": 0.007}
{"conformer": "4", "shape": "C3-C4-C5-N6 64°; C4-C5-N6-C7 -171°; C5-N6-C7-C8 82°; C8 on C9 equatorial; C15 on C14 equatorial", "delta_e_ev": 0.024}
{"conformer": "5", "shape": "C3-C4-C5-N6 -178°; C4-C5-N6-C7 -59°; C5-N6-C7-C8 179°; C8 on C9 equatorial; C15 on C14 equatorial", "delta_e_ev": 0.038}

C1CCC(CN[C@H]2C[C@@H]3CCCO[C@@H]3C2)C1:

{"conformer": "1", "shape": "C3-C4-C5-N6 178°; C4-C5-N6-C7 176°; C5-N6-C7-C8 -180°; C8 on C9 axial; C15 on C14 equatorial", "delta_e_ev": 0.000}
{"conformer": "2", "shape": "C3-C4-C5-N6 -63°; C4-C5-N6-C7 -76°; C5-N6-C7-C8 90°; C8 on C9 axial; C15 on C14 equatorial", "delta_e_ev": 0.018}
{"conformer": "3", "shape": "C3-C4-C5-N6 179°; C4-C5-N6-C7 -179°; C5-N6-C7-C8 -48°; C8 on C9 axial; C15 on C14 equatorial", "delta_e_ev": 0.038}
{"conformer": "4", "shape": "C3-C4-C5-N6 -178°; C4-C5-N6-C7 -79°; C5-N6-C7-C8 178°; C8 on C9 axial; C15 on C14 equatorial", "delta_e_ev": 0.053}
{"conformer": "5", "shape": "C3-C4-C5-N6 -177°; C4-C5-N6-C7 179°; C5-N6-C7-C8 -49°; C8 on C9 axial; C15 on C14 equatorial", "delta_e_ev": 0.053}